Calculated positions (Å), a relaxed molecule. Atoms in no particular order

atom x y z
O1 -0.188 -0.132 1.371
C2 1.543 -0.571 -0.149
H3 0.751 -1.275 1.929
H4 0.399 1.347 -1.493
C5 -0.200 1.208 -0.599
H6 -0.192 2.134 -0.022
H7 -3.441 0.373 -0.357
C8 2.058 -1.535 0.665
H9 2.008 -0.348 -1.094
H10 -2.152 0.319 0.816
O11 -1.961 1.162 -2.212
O12 1.558 -1.872 1.820
Br13 3.587 -2.500 0.182
C14 0.367 0.129 0.285
N15 -2.500 0.596 -0.086
C16 -1.639 0.968 -1.057

Bonds of each atom but hydrogen, with their lengths:
O1: C14 1.247
C2: C8 1.363, H9 1.077, C14 1.436
C5: H4 1.085, H6 1.091, C14 1.506, C16 1.529
C8: C2 1.363, O12 1.303, Br13 1.871
O11: C16 1.215
O12: H3 1.010, C8 1.303
Br13: C8 1.871
C14: O1 1.247, C2 1.436, C5 1.506
N15: H7 1.004, H10 1.006, C16 1.350
C16: C5 1.529, O11 1.215, N15 1.350

Double bonds: O1=C14, C2=C8, O11=C16

SMILES: NC(=O)CC(=O)/C=C(\O)Br

Atoms in the order of the SMILES: N15, C16, O11, C5, C14, O1, C2, C8, O12, Br13